**Calculated isomers of C9H8F3N7O2S (gas phase, 298.15 K, ±0.04 eV)**

isomer	ΔH relative to the lowest isomer listed (eV)
NNc1cc(NC(=O)n2nnc(OC(F)(F)F)n2)ccc1S	0.000
C[C@@H](C(=O)CC(F)(F)F)n1nnnc1C(=O)Cc1nnsn1	0.250
NNc1nsc(OC(F)(F)F)c1/N=C/c1nccn1/C=N/O	1.551